# Isomers (calculated, gas phase, 298.15 K, machine-learned potential, ±3 kJ/mol)

## C11H9NO2

isomer                         ΔH relative to the lowest isomer listed (kJ/mol)
NC(=O)c1ccc2cccc(O)c2c1        7
Cc1ccc2cccc([N+](=O)[O-])c2c1  326
CC(=O)/C=C(\O)c1ccc(C#N)cc1    111
C=Cc1cc2ccc(C(N)=O)cc2o1       101
C=Cc1cccc(C(=O)OCC#N)c1        168
N#Cc1ccc([C@@H]2C=CCOO2)cc1    447
C=CC(=O)OCc1ccc(C#N)cc1        158
Cc1ccc2ccc(C(=O)O)cc2n1        0

## C10H6N6OS

isomer                       ΔH relative to the lowest isomer listed (kJ/mol)
O=C(Nc1nnsn1)c1cnc2ccccc2n1  0
O=C(Nc1nccs1)c1nnc2ccncc2n1  64
O=C(Nc1cnc2snnc2n1)c1ccncc1  43